# Geometry and vibrations of NC[C@@]12CCCC[C@@H](O)[C@@]1(/C=C/c1cncnc1)SCCC2, C17H25N3OS (computed, gas phase, Å, at the energy minimum)

47
NC[C@@]12CCCC[C@@H](O)[C@@]1(/C=C/c1cncnc1)SCCC2 C17H25N3OS
C -0.1265 2.9776 -0.8932
O 0.5196 -1.0735 -2.9626
N 4.3932 1.1357 3.6090
C 0.7269 0.2639 0.5315
H -0.9842 -3.0273 -1.6543
H 4.4201 1.4398 1.5716
H -3.1426 0.5183 -1.9625
N -2.2028 -1.1986 -2.7880
C 0.1473 0.1960 -0.8642
C -1.2477 -2.3506 0.3954
H 1.5470 -2.9472 -1.5541
H 4.0871 0.7556 5.6079
H -1.6208 0.7843 -2.8133
C -1.9825 -1.0236 0.1296
C -2.1387 0.1131 -2.1320
H -2.0617 3.5528 -0.1701
H 2.4497 1.3694 0.1143
H -2.1878 -0.5992 1.1150
H -0.5807 -2.2260 1.2524
H -2.6177 -1.0913 -3.7048
C 0.9172 -2.3173 -0.9241
C 3.8017 1.1548 2.4151
S 0.6511 1.6661 -1.8542
H 0.1694 -0.2703 1.2923
C 3.6190 0.7842 4.6336
H 1.9362 -0.6125 -1.6366
H 0.0886 3.8975 -1.4358
C -1.9094 1.4230 -0.0572
H -2.9870 1.3203 0.0952
C 0.8987 -0.9572 -1.6151
C 1.8797 0.8480 0.8764
N 2.3221 0.4728 4.5866
H -2.9751 -1.2547 -0.2695
C -0.4296 -2.9940 -0.7170
H 1.4234 -2.2252 0.0407
H -2.0859 2.7738 -1.7439
C -1.4204 0.1292 -0.7647
H -1.4603 1.4589 0.9395
C 2.4606 0.8262 2.2199
H -0.2430 -4.0317 -0.4336
H 0.3431 3.0453 0.0898
C 1.7571 0.5032 3.3822
H 0.6985 0.2750 3.3464
H -0.4191 -1.3417 -2.9913
H -2.0126 -3.0555 0.7290
C -1.6203 2.7441 -0.7577
H -2.8011 -1.8314 -2.2735

Frequencies (harmonic, cm-1): 17, 37, 51, 88, 107, 138, 152, 158, 172, 200, 218, 247, 252, 262, 278, 284, 297, 302, 323, 347, 362, 385, 389, 406, 426, 431, 465, 495, 499, 515, 531, 570, 601, 637, 654, 703, 709, 738, 770, 796, 799, 807, 844, 847, 860, 884, 905, 913, 924, 930, 947, 956, 971, 988, 998, 1002, 1009, 1017, 1033, 1060, 1066, 1076, 1083, 1103, 1116, 1136, 1138, 1145, 1155, 1170, 1196, 1200, 1205, 1207, 1234, 1246, 1253, 1259, 1296, 1312, 1321, 1322, 1330, 1343, 1346, 1365, 1373, 1379, 1383, 1384, 1394, 1397, 1412, 1415, 1435, 1448, 1465, 1470, 1479, 1486, 1494, 1495, 1500, 1512, 1513, 1518, 1597, 1626, 1655, 1690, 2991, 3010, 3018, 3022, 3026, 3032, 3037, 3041, 3042, 3049, 3060, 3064, 3081, 3082, 3103, 3104, 3113, 3148, 3158, 3160, 3168, 3196, 3471, 3502, 3583
Zero-point energy: 256.0 kcal/mol
Entropy at 298.15 K (vibrations below 60 cm^-1 counted as 60): 595.1 J/(mol K)
Rotational constants (GHz): 0.436, 0.176, 0.159